Calculated conformers (gas phase, atoms numbered as in the SMILES, hydrogens last, ±0.1 kcal/mol)

N=C/C=C\C=O

| conformer | shape | relative energy (kcal/mol) |
| --- | --- | --- |
| 1 | N1-C2-C3-C4 -179°; C3-C4-C5-O6 -180° | 0.00 |
| 2 | N1-C2-C3-C4 -180°; C3-C4-C5-O6 -180° | 1.13 |
| 3 | N1-C2-C3-C4 -28°; C3-C4-C5-O6 175° | 2.11 |
| 4 | N1-C2-C3-C4 180°; C3-C4-C5-O6 -1° | 2.24 |
| 5 | N1-C2-C3-C4 -47°; C3-C4-C5-O6 175° | 3.34 |

N=C/C=C/CN

| conformer | shape | relative energy (kcal/mol) |
| --- | --- | --- |
| 1 | N1-C2-C3-C4 180°; C3-C4-C5-N6 124°; C4-C5-N6-H13 -68° | 0.00 |
| 2 | N1-C2-C3-C4 -180°; C3-C4-C5-N6 -117°; C4-C5-N6-H13 54° | 0.22 |
| 3 | N1-C2-C3-C4 179°; C3-C4-C5-N6 3°; C4-C5-N6-H13 -175° | 0.30 |
| 4 | N1-C2-C3-C4 -179°; C3-C4-C5-N6 6°; C4-C5-N6-H13 -173° | 0.68 |
| 5 | N1-C2-C3-C4 -180°; C3-C4-C5-N6 0°; C4-C5-N6-H13 -59° | 0.70 |

N=C/C=C/Cc1ccccc1

| conformer | shape | relative energy (kcal/mol) |
| --- | --- | --- |
| 1 | N1-C2-C3-C4 -179°; C3-C4-C5-C6 -118°; C4-C5-C6-C7 -116° | 0.00 |
| 2 | N1-C2-C3-C4 179°; C3-C4-C5-C6 -122°; C4-C5-C6-C7 74° | 0.05 |
| 3 | N1-C2-C3-C4 180°; C3-C4-C5-C6 0°; C4-C5-C6-C7 -89° | 0.08 |
| 4 | N1-C2-C3-C4 180°; C3-C4-C5-C6 1°; C4-C5-C6-C7 89° | 0.44 |
| 5 | N1-C2-C3-C4 180°; C3-C4-C5-C6 -121°; C4-C5-C6-C7 -97° | 0.94 |

N=C/C=C\Cc1ccccc1

| conformer | shape | relative energy (kcal/mol) |
| --- | --- | --- |
| 1 | N1-C2-C3-C4 -180°; C3-C4-C5-C6 115°; C4-C5-C6-C7 123° | 0.00 |
| 2 | N1-C2-C3-C4 179°; C3-C4-C5-C6 -115°; C4-C5-C6-C7 -97° | 0.67 |
| 3 | N1-C2-C3-C4 -180°; C3-C4-C5-C6 -65°; C4-C5-C6-C7 -38° | 1.39 |
| 4 | N1-C2-C3-C4 179°; C3-C4-C5-C6 82°; C4-C5-C6-C7 43° | 1.43 |

N=C/C=C/N

| conformer | shape | relative energy (kcal/mol) |
| --- | --- | --- |
| 1 | N1-C2-C3-C4 179°; C3-C4-N5-H10 17° | 0.00 |
| 2 | N1-C2-C3-C4 179°; C3-C4-N5-H10 157° | 0.65 |
| 3 | N1-C2-C3-C4 -1°; C3-C4-N5-H10 159° | 1.95 |
| 4 | N1-C2-C3-C4 -26°; C3-C4-N5-H10 152° | 3.78 |

N=C/C=C\N

| conformer | shape | relative energy (kcal/mol) |
| --- | --- | --- |
| 1 | N1-C2-C3-C4 0°; C3-C4-N5-H10 -180°; hydrogen bond N5-H···N1 1.95 Å | 0.00 |
| 2 | N1-C2-C3-C4 -180°; C3-C4-N5-H10 20° | 6.71 |
| 3 | N1-C2-C3-C4 -180°; C3-C4-N5-H10 19° | 6.84 |
| 4 | N1-C2-C3-C4 -32°; C3-C4-N5-H10 -156° | 7.91 |